Enthalpies of isomers, calculated (isolated molecules, 298.15 K)

C4H6F3N (±0.008 eV):

isomer,relative enthalpy (eV)
NC/C=C\C(F)(F)F,0.121
NC/C=C/C(F)(F)F,0.000

C13H17F (±0.01 eV):

isomer,relative enthalpy (eV)
FC[C@H]1CC[C@@H](Cc2ccccc2)C1,0.005
FC[C@H]1CC[C@H](Cc2ccccc2)C1,0.000

C10H16N2O (±0.01 eV):

isomer,relative enthalpy (eV)
N#C[C@@H]1CCC[C@H](C(N)=O)CCC1,0.008
N#C[C@@H]1CCC[C@@H](C(N)=O)CCC1,0.000

C13H24N2O3 (±0.03 eV):

isomer,relative enthalpy (eV)
COC(=O)[C@H]1CC[C@H]2CC[C@@](CN)(NO)C[C@H]2C1,0.940
C[C@H]1COCCC[C@H](C(=O)[C@H]2C[C@H](N)CN2)[C@@H]1O,0.868
CC(=O)N[C@H]1OC[C@H](C(C)=O)CN[C@H]1C(C)(C)C,0.000